**Deprotonation enthalpies (calculated, gas phase, 298.15 K, ±1.9 kJ/mol)**

**CCCC(O)O**

{"ion_formed": "CCCC([O-])O", "atom": "O", "deprotonation_enthalpy_kj_per_mol": 1522}

**CCCC(O)OC**

{"ion_formed": "CCCC([O-])OC", "atom": "O", "deprotonation_enthalpy_kj_per_mol": 1525}

**COC(=O)C(O)CN**

{"ion_formed": "COC(=O)C([O-])CN", "atom": "O", "deprotonation_enthalpy_kj_per_mol": 1531}
{"ion_formed": "COC(=O)[C-](O)CN", "atom": "C", "deprotonation_enthalpy_kj_per_mol": 1542}

**COC(=O)CC(C)O**

{"ion_formed": "COC(=O)[CH-]C(C)O", "atom": "C", "deprotonation_enthalpy_kj_per_mol": 1525}
{"ion_formed": "COC(=O)CC(C)[O-]", "atom": "O", "deprotonation_enthalpy_kj_per_mol": 1554}